**Computed reaction enthalpies from bond strengths (gas phase, 298.15 K, bond dissociation enthalpies in kJ/mol, ±2 kJ/mol)**

O=CC1CN(Br)CCO1 + chlorine, ClCl -> O=CCl + ClC1CN(Br)CCO1; broken C-C in O=CC1CN(Br)CCO1 335, Cl-Cl in chlorine, ClCl 242; formed C-Cl in O=CCl 347, C-Cl in ClC1CN(Br)CCO1 344; ΔH 577 - 691 = -114 kJ/mol

O=C(CBr)c1cccc(S)c1 + chloromethane, CCl -> methane, C + O=C(CBr)c1cc(S)cc(Cl)c1; broken H-C in O=C(CBr)c1cccc(S)c1 473, C-Cl in chloromethane, CCl 350; formed H-C in methane, C 438, C-Cl in O=C(CBr)c1cc(S)cc(Cl)c1 403; ΔH 823 - 841 = -18 kJ/mol

C=Cc1nc(C(C)(C)C)cs1 + hydrogen sulfide, S -> CC(C)(C)c1csc(S)n1 + ethylene, C=C; broken C-C in C=Cc1nc(C(C)(C)C)cs1 488, S-H in hydrogen sulfide, S 380; formed C-S in CC(C)(C)c1csc(S)n1 361, C-H in ethylene, C=C 462; ΔH 868 - 823 = 45 kJ/mol

COc1cnccc1C#N + hydrogen, [H][H] -> methane, C + N#Cc1ccncc1O; broken C-O in COc1cnccc1C#N 281, H-H in hydrogen, [H][H] 435; formed C-H in methane, C 438, O-H in N#Cc1ccncc1O 381; ΔH 716 - 819 = -103 kJ/mol